Reaction enthalpies from bond strengths (calculated, isolated molecules, 298.15 K, bond dissociation enthalpies in kJ/mol, ±2 kJ/mol)

O=S(=O)(CO)NCc1ccccc1 + ClCl (chlorine) → Cl (hydrogen chloride) + O=S(=O)(CO)NC(Cl)c1ccccc1
Broken: H-C in O=S(=O)(CO)NCc1ccccc1 353.7, Cl-Cl in ClCl (chlorine) 242.0
Formed: H-Cl in Cl (hydrogen chloride) 431.1, C-Cl in O=S(=O)(CO)NC(Cl)c1ccccc1 290.8
ΔH = 595.7 - 721.9 = -126.2 kJ/mol

COc1ccc(F)[nH]1 + C (methane) → CF (fluoromethane) + COc1ccc[nH]1
Broken: F-C in COc1ccc(F)[nH]1 538.2, C-H in C (methane) 438.0
Formed: F-C in CF (fluoromethane) 461.5, C-H in COc1ccc[nH]1 502.5
ΔH = 976.2 - 964.0 = 12.2 kJ/mol